# Computed enthalpies of homolysis (isolated molecules, 298.15 K, ±1.9 kJ/mol)

## C=Cc1ccccc1F

bond: radicals formed; enthalpy of homolysis (kJ/mol)
C-C: [CH]=C + Fc1[c]cccc1; 493
C-F: C=Cc1[c]cccc1 + [F]; 525
C-H: [CH]=Cc1ccccc1F + [H]; 464
C-H: C=[C]c1ccccc1F + [H]; 434
C-H: C=Cc1[c]cccc1F + [H]; 470
C-H: C=Cc1c[c]ccc1F + [H]; 475
C-H: C=Cc1cc[c]cc1F + [H]; 474
C-H: C=Cc1ccc[c]c1F + [H]; 482

## C#CN=CC=CCC

C-N: [C]#C + CCC=CC=[N]; 464
C-C: [CH]=NC#C + [CH]=CCC; 461
C-C: [CH]=CC=NC#C + [CH2]C; 429
C-C: C#CN=CC=C[CH2] + [CH3]; 289
C-H: [C]#CN=CC=CCC + [H]; 509
C-H: C#CN=[C]C=CCC + [H]; 421
C-H: C#CN=C[C]=CCC + [H]; 427
C-H: C#CN=CC=[C]CC + [H]; 455
C-H: C#CN=CC=C[CH]C + [H]; 329
C-H: C#CN=CC=CC[CH2] + [H]; 427

## NCCC(F)CO

C-N: [NH2] + [CH2]CC(F)CO; 362
C-C: [CH2]N + [CH2]C(F)CO; 351
C-C: [CH2]CN + OC[CH]F; 393
C-F: NCC[CH]CO + [F]; 477
C-C: NCC[CH]F + [CH2]O; 376
C-O: [CH2]C(F)CCN + [OH]; 403
N-H: [NH]CCC(F)CO + [H]; 417
C-H: N[CH]CC(F)CO + [H]; 385
C-H: NC[CH]C(F)CO + [H]; 417
C-H: NCC[C](F)CO + [H]; 403
C-H: NCCC(F)[CH]O + [H]; 382
O-H: NCCC(F)C[O] + [H]; 448

## CS(=O)N1CCCO1

C-S: [CH3] + O=[S]N1CCCO1; 240
N-S: C[S]=O + C1C[N]OC1; 155
C-H: [CH2]S(=O)N1CCCO1 + [H]; 432
C-H: CS(=O)N1[CH]CCO1 + [H]; 399
C-H: CS(=O)N1C[CH]CO1 + [H]; 418
C-H: CS(=O)N1CC[CH]O1 + [H]; 403

## O=CCC=O

C-C: [CH]=O + [CH2]C=O; 310
C-H: O=[C]CC=O + [H]; 373
C-H: O=C[CH]C=O + [H]; 372

## OCCc1cnnnc1

C-O: [OH] + [CH2]Cc1cnnnc1; 398
C-C: [CH2]O + [CH2]c1cnnnc1; 316
C-C: [CH2]CO + [c]1cnnnc1; 432
O-H: [O]CCc1cnnnc1 + [H]; 444
C-H: O[CH]Cc1cnnnc1 + [H]; 398
C-H: OC[CH]c1cnnnc1 + [H]; 377
C-H: OCCc1[c]nnnc1 + [H]; 446

## CC(C)C1CCC(=O)O1

C-C: [CH3] + C[CH]C1CCC(=O)O1; 375
C-C: C[CH]C + O=C1CC[CH]O1; 369
C-H: [CH2]C(C)C1CCC(=O)O1 + [H]; 427
C-H: C[C](C)C1CCC(=O)O1 + [H]; 410
C-H: CC(C)[C]1CCC(=O)O1 + [H]; 403
C-H: CC(C)C1[CH]CC(=O)O1 + [H]; 415
C-H: CC(C)C1C[CH]C(=O)O1 + [H]; 399

## C=CCC(O)O

C-C: [CH]=C + [CH2]C(O)O; 430
C-C: [CH2]C=C + O[CH]O; 325
C-O: C=CC[CH]O + [OH]; 418
C-H: [CH]=CCC(O)O + [H]; 465
C-H: C=[C]CC(O)O + [H]; 455
C-H: C=C[CH]C(O)O + [H]; 370
C-H: C=CC[C](O)O + [H]; 401
O-H: C=CCC([O])O + [H]; 448